Relaxed molecules, calculated positions (Å). Atoms in the order of the SMILES, hydrogens last

**C=CO[C@H](Br)/C=C/CN**

atom x y z
C1 2.981 -0.559 -2.197
C2 1.811 -1.168 -2.022
O3 0.882 -0.933 -1.047
C4 1.087 0.130 -0.197
Br5 2.465 -0.315 1.184
C6 -0.157 0.493 0.525
C7 -1.313 -0.148 0.375
C8 -2.569 0.209 1.107
N9 -2.359 1.263 2.089
H10 3.369 0.202 -1.539
H11 3.585 -0.866 -3.035
H12 1.463 -1.956 -2.670
H13 1.537 0.975 -0.714
H14 -0.077 1.340 1.191
H15 -1.373 -0.989 -0.304
H16 -2.983 -0.714 1.533
H17 -3.307 0.563 0.382
H18 -1.800 0.916 2.857
H19 -3.244 1.556 2.480

Bonds of each atom but hydrogen, with their lengths:
C1: C2 1.331, H10 1.078, H11 1.078
C2: C1 1.331, O3 1.367, H12 1.078
O3: C2 1.367, C4 1.376
C4: O3 1.376, Br5 2.001, C6 1.483, H13 1.088
Br5: C4 2.001
C6: C4 1.483, C7 1.330, H14 1.080
C7: C6 1.330, C8 1.497, H15 1.083
C8: C7 1.497, N9 1.456, H16 1.098, H17 1.093
N9: C8 1.456, H18 1.011, H19 1.011

**NC/C(O)=C/C(=O)CCCl**

atom x y z
N1 -2.273 -0.051 2.329
C2 -1.245 -1.078 2.383
C3 -0.292 -0.992 1.231
O4 0.523 -2.036 1.168
C5 -0.251 0.034 0.341
C6 0.711 0.028 -0.732
O7 1.520 -0.898 -0.896
C8 0.719 1.207 -1.675
C9 1.749 1.050 -2.769
Cl10 1.730 2.482 -3.838
H11 -2.744 0.019 3.218
H12 -2.974 -0.288 1.640
H13 -0.659 -0.942 3.293
H14 -1.621 -2.106 2.407
H15 1.108 -1.877 0.385
H16 -0.932 0.860 0.466
H17 0.913 2.112 -1.095
H18 -0.279 1.327 -2.101
H19 2.752 0.965 -2.366
H20 1.546 0.184 -3.389

Bonds of each atom but hydrogen, with their lengths:
N1: C2 1.454, H11 1.008, H12 1.011
C2: N1 1.454, C3 1.498, H13 1.091, H14 1.095
C3: C2 1.498, O4 1.326, C5 1.359
O4: C3 1.326, H15 0.990
C5: C3 1.359, C6 1.441, H16 1.078
C6: C5 1.441, O7 1.241, C8 1.510
O7: C6 1.241
C8: C6 1.510, C9 1.511, H17 1.092, H18 1.092
C9: C8 1.511, Cl10 1.787, H19 1.084, H20 1.084
Cl10: C9 1.787

**O=C[C@H](Cc1ccc(C(F)(F)F)cc1)[C@H]1CO1**

atom x y z
O1 1.770 3.698 1.859
C2 1.445 3.474 0.718
C3 0.848 2.164 0.250
C4 0.764 1.137 1.377
C5 0.007 -0.091 0.950
C6 -1.385 -0.053 0.847
C7 -2.099 -1.157 0.404
C8 -1.420 -2.322 0.061
C9 -2.177 -3.502 -0.466
F10 -3.424 -3.554 0.012
F11 -2.276 -3.468 -1.804
F12 -1.581 -4.659 -0.154
C13 -0.036 -2.380 0.165
C14 0.669 -1.267 0.608
C15 1.648 1.661 -0.926
C16 0.999 1.041 -2.078
O17 1.482 2.388 -2.145
H18 1.577 4.233 -0.071
H19 -0.154 2.398 -0.129
H20 1.773 0.870 1.695
H21 0.284 1.603 2.237
H22 -1.916 0.849 1.122
H23 -3.176 -1.120 0.335
H24 0.487 -3.290 -0.091
H25 1.747 -1.317 0.692
H26 2.678 1.390 -0.711
H27 -0.079 0.940 -2.073
H28 1.546 0.332 -2.684

Bonds of each atom but hydrogen, with their lengths:
O1: C2 1.207
C2: O1 1.207, C3 1.514, H18 1.103
C3: C2 1.514, C4 1.527, C15 1.509, H19 1.097
C4: C3 1.527, C5 1.504, H20 1.091, H21 1.090
C5: C4 1.504, C6 1.396, C14 1.392
C6: C5 1.396, C7 1.387, H22 1.082
C7: C6 1.387, C8 1.391, H23 1.080
C8: C7 1.391, C9 1.498, C13 1.389
C9: C8 1.498, F10 1.336, F11 1.342, F12 1.338
F10: C9 1.336
F11: C9 1.342
F12: C9 1.338
C13: C8 1.389, C14 1.390, H24 1.080
C14: C5 1.392, C13 1.390, H25 1.082
C15: C3 1.509, C16 1.460, O17 1.429, H26 1.087
C16: C15 1.460, O17 1.433, H27 1.083, H28 1.081
O17: C15 1.429, C16 1.433

**COC(=O)C[C@H](CN)[S@](C)=O**

atom x y z
C1 -2.224 1.460 3.117
O2 -1.531 0.369 2.503
C3 -0.679 0.725 1.534
O4 -0.495 1.868 1.195
C5 0.030 -0.476 0.970
C6 0.746 -0.152 -0.333
C7 -0.203 0.254 -1.462
N8 -1.392 -0.588 -1.476
S9 1.726 -1.625 -0.786
C10 2.881 -0.820 -1.898
O11 0.859 -2.488 -1.635
H12 -2.855 1.012 3.876
H13 -2.825 1.986 2.380
H14 -1.517 2.155 3.563
H15 0.744 -0.815 1.724
H16 -0.699 -1.269 0.826
H17 1.474 0.645 -0.161
H18 0.345 0.247 -2.410
H19 -0.508 1.282 -1.271
H20 -1.137 -1.513 -1.801
H21 -2.076 -0.210 -2.114
H22 2.341 -0.312 -2.694
H23 3.497 -0.124 -1.332
H24 3.500 -1.609 -2.316

Bonds of each atom but hydrogen, with their lengths:
C1: O2 1.431, H12 1.084, H13 1.087, H14 1.087
O2: C1 1.431, C3 1.339
C3: O2 1.339, O4 1.206, C5 1.504
O4: C3 1.206
C5: C3 1.504, C6 1.522, H15 1.092, H16 1.087
C6: C5 1.522, C7 1.530, S9 1.826, H17 1.093
C7: C6 1.530, N8 1.457, H18 1.095, H19 1.089
N8: C7 1.457, H20 1.013, H21 1.009
S9: C6 1.826, C10 1.794, O11 1.489
C10: S9 1.794, H22 1.088, H23 1.088, H24 1.086
O11: S9 1.489

**N#CC[C@H]1NC(=O)[C@@H]1CF**

atom x y z
N1 0.104 0.906 3.272
C2 -0.265 1.203 2.218
C3 -0.707 1.512 0.858
C4 -0.682 0.255 0.000
N5 -0.863 0.509 -1.430
C6 0.309 -0.104 -1.811
O7 0.781 -0.373 -2.878
C8 0.717 -0.319 -0.341
C9 0.987 -1.746 0.047
F10 -0.093 -2.534 -0.324
H11 -0.043 2.263 0.429
H12 -1.709 1.936 0.898
H13 -1.357 -0.504 0.396
H14 -1.706 0.642 -1.963
H15 1.543 0.320 -0.028
H16 1.869 -2.121 -0.470
H17 1.116 -1.846 1.124

Bonds of each atom but hydrogen, with their lengths:
N1: C2 1.156
C2: N1 1.156, C3 1.463
C3: C2 1.463, C4 1.522, H11 1.090, H12 1.089
C4: C3 1.522, N5 1.464, C8 1.550, H13 1.090
N5: C4 1.464, C6 1.376, H14 1.006
C6: N5 1.376, O7 1.197, C8 1.541
O7: C6 1.197
C8: C4 1.550, C6 1.541, C9 1.503, H15 1.090
C9: C8 1.503, F10 1.387, H16 1.089, H17 1.089
F10: C9 1.387

**COc1ccc([C@H](C)OS(C)(=O)=O)cc1**

atom x y z
C1 -4.044 -1.191 1.485
O2 -2.833 -0.807 2.108
C3 -1.729 -0.744 1.323
C4 -1.718 -1.003 -0.043
C5 -0.518 -0.897 -0.749
C6 0.665 -0.549 -0.115
C7 1.932 -0.401 -0.907
C8 3.103 -1.186 -0.364
O9 2.381 0.996 -0.901
S10 1.614 2.052 -1.793
C11 0.398 2.697 -0.697
O12 0.952 1.367 -2.856
O13 2.556 3.079 -2.060
C14 0.637 -0.295 1.261
C15 -0.544 -0.386 1.974
H16 -3.963 -2.191 1.055
H17 -4.330 -0.483 0.707
H18 -4.795 -1.193 2.267
H19 -2.620 -1.275 -0.570
H20 -0.515 -1.069 -1.817
H21 1.740 -0.667 -1.944
H22 3.981 -1.029 -0.986
H23 2.854 -2.245 -0.357
H24 3.339 -0.878 0.653
H25 -0.115 3.483 -1.244
H26 -0.292 1.905 -0.418
H27 0.904 3.105 0.173
H28 1.542 -0.006 1.776
H29 -0.578 -0.187 3.035

Bonds of each atom but hydrogen, with their lengths:
C1: O2 1.415, H16 1.092, H17 1.090, H18 1.084
O2: C1 1.415, C3 1.356
C3: O2 1.356, C4 1.390, C15 1.399
C4: C3 1.390, C5 1.396, H19 1.079
C5: C4 1.396, C6 1.387, H20 1.082
C6: C5 1.387, C7 1.501, C14 1.400
C7: C6 1.501, C8 1.511, O9 1.467, H21 1.088
C8: C7 1.511, H22 1.087, H23 1.088, H24 1.089
O9: C7 1.467, S10 1.581
S10: O9 1.581, C11 1.760, O12 1.427, O13 1.419
C11: S10 1.760, H25 1.086, H26 1.087, H27 1.086
O12: S10 1.427
O13: S10 1.419
C14: C6 1.400, C15 1.383, H28 1.081
C15: C3 1.399, C14 1.383, H29 1.080